## Tautomeric equilibria, calculated (gas phase, 298.15 K, ±3 kJ/mol)

| tautomer A | tautomer B | ΔH (A to B) (kJ/mol) | ΔG (A to B) (kJ/mol) | B at equilibrium (%) |
| --- | --- | --- | --- | --- |
| COC(=O)C(=O)C(=O)CF | COC(=O)C(=O)C(O)=CF | -6 | 0 | 54 |
| CC(=O)OCOC(=O)CCc1ccccc1 | CC(=O)OCOC(O)=CCc1ccccc1 | 104 | 103 | <1 |
| CC(=O)OCOC(=O)CCc1ccccc1 | C=C(O)OCOC(=O)CCc1ccccc1 | 111 | 110 | <1 |
| CC(=O)OCOC(=O)CCc1ccccc1 | C=C(O)OCOC(O)=CCc1ccccc1 | 220 | 219 | <1 |